Tautomers, calculated (gas phase, 298.15 K, ±3 kJ/mol)

tautomer A                      tautomer B                      ΔH (A to B) (kJ/mol)  ΔG (A to B) (kJ/mol)  B at equilibrium (%)
CN(C)C(Br)N=C(O)c1ccccc1        CN(C)C(Br)NC(=O)c1ccccc1        -40.5                 -43.6                 >99
CN(C)C(C#N)N=C(O)c1ccccc1       CN(C)C(C#N)NC(=O)c1ccccc1       -31.2                 -33.3                 >99
CN(C)C(=CO)N=C(O)c1ccccc1       CN(C)C(C=O)NC(=O)c1ccccc1       -45.9                 -49.9                 >99
CN(C)C(C=O)N=C(O)c1ccccc1       CN(C)C(C=O)NC(=O)c1ccccc1       -45.2                 -46.8                 >99
CN(C)C(=CO)NC(=O)c1ccccc1       CN(C)C(C=O)NC(=O)c1ccccc1       -36.0                 -36.1                 >99
CN(C)C(CN)N=C(O)c1ccccc1        CN(C)C(CN)NC(=O)c1ccccc1        -38.5                 -40.7                 >99
CN(C)C(F)N=C(O)c1ccccc1         CN(C)C(F)NC(=O)c1ccccc1         -26.4                 -30.4                 >99
CN(C)C(N=C(O)c1ccccc1)C(=O)O    CN(C)C(NC(=O)c1ccccc1)C(=O)O    -45.2                 -47.4                 >99
CN(C)C(NC(=O)c1ccccc1)=C(O)O    CN(C)C(NC(=O)c1ccccc1)C(=O)O    -87.8                 -87.6                 >99
CN(C)C(N=C(O)c1ccccc1)=C(O)O    CN(C)C(NC(=O)c1ccccc1)C(=O)O    -115.6                -114.8                >99
CN(C)C(N=C(O)c1ccccc1)C(C)(C)C  CN(C)C(NC(=O)c1ccccc1)C(C)(C)C  -41.0                 -44.9                 >99
CN(C)C(N=C(O)c1ccccc1)C(F)(F)F  CN(C)C(NC(=O)c1ccccc1)C(F)(F)F  -34.7                 -37.9                 >99